**Calculated electron affinities of radicals (gas phase, 298.15 K, machine-learned potential, ±0.5 kcal/mol)**

radical	anion	electron affinity (kcal/mol)
O=C(O)c1ccc([S])nc1	O=C(O)c1ccc([S-])nc1	71.7
[O]C(=O)c1ccc(S)nc1	O=C([O-])c1ccc(S)nc1	90.3